# Acidities, calculated (isolated molecules, 298.15 K, ±0.5 kcal/mol)

## C=C(C=CCCO)CCl

| ion formed | atom | deprotonation enthalpy (kcal/mol) |
| --- | --- | --- |
| C=C(C=CCC[O-])CCl | O | 368.0 |

## C=CC(N)NC=CCc1ccccc1

| ion formed | atom | deprotonation enthalpy (kcal/mol) |
| --- | --- | --- |
| C=CC(N)[N-]C=CCc1ccccc1 | N | 362.8 |
| C=CC([NH-])NC=CCc1ccccc1 | N | 380.1 |